Proton affinities, calculated (isolated molecules, 298.15 K, ±0.02 eV):

CN(C)c1cc(C(C)(C)C)ccn1:

| ion formed | atom | proton affinity (eV) |
| --- | --- | --- |
| CN(C)c1cc(C(C)(C)C)cc[nH+]1 | N | 10.314 |
| C[NH+](C)c1cc(C(C)(C)C)ccn1 | N | 9.833 |

CN(C)c1cc(C(F)(F)F)ccn1:

| ion formed | atom | proton affinity (eV) |
| --- | --- | --- |
| CN(C)c1cc(C(F)(F)F)cc[nH+]1 | N | 9.777 |
| C[NH+](C)c1cc(C(F)(F)F)ccn1 | N | 9.371 |